**Isomers, computed (gas phase, 298.15 K)**

**C15H19N3OS (±0.3 kcal/mol)**

| isomer | ΔH relative to the lowest isomer listed (kcal/mol) |
| --- | --- |
| C(=N/[C@@H]1CN[C@@H]2CCSC[C@H]12)/[C@@H]1Cc2ncccc2O1 | 2.4 |
| C(=N/[C@@H]1CN[C@@H]2CCSC[C@@H]12)/[C@H]1Cc2ncccc2O1 | 0.9 |
| C(=N/[C@@H]1CN[C@H]2CCSC[C@@H]21)/[C@@H]1Cc2ncccc2O1 | 0.3 |
| C(=N/[C@@H]1CN[C@H]2CCSC[C@H]21)/[C@H]1Cc2ncccc2O1 | 0.0 |

**C4H7N3O2 (±0.19 kcal/mol)**

| isomer | ΔH relative to the lowest isomer listed (kcal/mol) |
| --- | --- |
| NC(=O)[C@@H]1NC(=O)[C@H]1N | 1.0 |
| NC(=O)[C@@H]1NC(=O)[C@@H]1N | 0.0 |

**C8H17N3O (±0.2 kcal/mol)**

| isomer | ΔH relative to the lowest isomer listed (kcal/mol) |
| --- | --- |
| CN[C@@]1(CC(N)=O)CCC[C@@H]1N | 0.2 |
| CN[C@@]1(CC(N)=O)CCC[C@H]1N | 0.0 |

**C8H13N (±0.19 kcal/mol)**

| isomer | ΔH relative to the lowest isomer listed (kcal/mol) |
| --- | --- |
| C=CCN/C=C\C(=C)C | 1.7 |
| C=CCN/C=C/C(=C)C | 0.0 |

**C16H27NO2 (±0.3 kcal/mol)**

| isomer | ΔH relative to the lowest isomer listed (kcal/mol) |
| --- | --- |
| CO[C@@H]1C[C@H](C)[C@@H]1C(=O)N[C@@H]1CC[C@@H]2CCC[C@@H]2C1 | 1.6 |
| CO[C@@H]1C[C@@H](C)[C@H]1C(=O)N[C@H]1CC[C@H]2CCC[C@@H]2C1 | 1.5 |
| CO[C@@H]1C[C@@H](C)[C@H]1C(=O)N[C@@H]1CC[C@H]2CCC[C@H]2C1 | 0.4 |
| CO[C@@H]1C[C@H](C)[C@@H]1C(=O)N[C@@H]1CC[C@H]2CCC[C@@H]2C1 | 0.0 |

**C9H15O3P (±0.2 kcal/mol)**

| isomer | ΔH relative to the lowest isomer listed (kcal/mol) |
| --- | --- |
| C=C[C@@H](CC(=O)O)O/C=C\P(C)C | 1.1 |
| C=C[C@@H](CC(=O)O)O/C=C/P(C)C | 0.0 |

**C8H12OS (±0.2 kcal/mol)**

| isomer | ΔH relative to the lowest isomer listed (kcal/mol) |
| --- | --- |
| C=CC/C=C\C(=C)[S@@](C)=O | 1.4 |
| C=CC/C=C/C(=C)[S@@](C)=O | 0.0 |

**C10H14O4 (±0.6 kcal/mol)**

| isomer | ΔH relative to the lowest isomer listed (kcal/mol) |
| --- | --- |
| C=C[C@@H](OC/C=C/[C@H]1CO1)OC(C)=O | 22.4 |
| C=C[C@@H](OC/C=C\OC(C)=O)C(C)=O | 0.0 |